Calculated electron affinities of radicals (gas phase, 298.15 K, from a machine-learned potential, ±2 kJ/mol):

{"radical": "C=CC[N]C=CC1CCC1", "anion": "C=CC[N-]C=CC1CCC1", "electron_affinity_kj_per_mol": 135}
{"radical": "COCOCO[CH]S(C)(=O)=O", "anion": "COCOCO[CH-]S(C)(=O)=O", "electron_affinity_kj_per_mol": 189}
{"radical": "C=CC[N]C=CC(N)=O", "anion": "C=CC[N-]C=CC(N)=O", "electron_affinity_kj_per_mol": 219}
{"radical": "[CH2]S(=O)(=O)COCOCOC", "anion": "[CH2-]S(=O)(=O)COCOCOC", "electron_affinity_kj_per_mol": 231}
{"radical": "C=CCNC=CC([NH])=O", "anion": "C=CCNC=CC([NH-])=O", "electron_affinity_kj_per_mol": 259}